## Computed tautomers (gas phase, 298.15 K, machine-learned potential, ±0.5 kcal/mol)

| tautomer A | tautomer B | ΔH (A to B) (kcal/mol) | ΔG (A to B) (kcal/mol) |
| --- | --- | --- | --- |
| C=CCC(=NO)N(C)C | C=CCC(N=O)N(C)C | 21.8 | 21.2 |
| C=CCC(=NO)OC(C)=O | C=CCC(N=O)OC(C)=O | 14.5 | 14.5 |
| C=CCC(=NO)OC(C)=O | C=CCC(=NO)OC(=C)O | 23.8 | 24.6 |
| C=CCC(=NO)OC(C)=O | C=CCC(N=O)OC(=C)O | 41.9 | 42.0 |
| C=CCC(=NO)Oc1ccccc1 | C=CCC(N=O)Oc1ccccc1 | 17.7 | 17.6 |
| C=CCC(=NO)S(C)(=O)=O | C=CCC(N=O)S(C)(=O)=O | 16.9 | 16.7 |